Bond lengths and angles, computed (gas phase, atoms numbered as in the SMILES, hydrogens last)

CO[C@@H]1CC[C@]2(NN)C[C@@H](/C=N\c3cccc(C)c3)[C@H]2C1

| bond | length (Å) |
| --- | --- |
| C1-O2 | 1.410 |
| O2-C3 | 1.422 |
| C3-C4 | 1.535 |
| C4-C5 | 1.543 |
| C5-C6 | 1.521 |
| C6-N7 | 1.467 |
| N7-N8 | 1.427 |
| C6-C9 | 1.547 |
| C9-C10 | 1.561 |
| C10-C11 | 1.502 |
| C11=N12 | 1.275 |
| N12-C13 | 1.412 |
| C13:C14 | 1.395 |
| C14:C15 | 1.389 |
| C15:C16 | 1.391 |
| C16:C17 | 1.395 |
| C17-C18 | 1.504 |
| C17:C19 | 1.393 |
| C10-C20 | 1.559 |
| C20-C21 | 1.508 |
| C21-C3 | 1.545 |
| C20-C6 | 1.530 |
| C19:C13 | 1.394 |

| angle | value (degrees) |
| --- | --- |
| C1-O2-C3 | 114.0 |
| O2-C3-C4 | 105.6 |
| O2-C3-C21 | 111.5 |
| C4-C3-C21 | 113.9 |
| C3-C4-C5 | 115.3 |
| C4-C5-C6 | 107.1 |
| C5-C6-N7 | 113.4 |
| C5-C6-C9 | 127.9 |
| C5-C6-C20 | 109.1 |
| N7-C6-C9 | 106.1 |
| N7-C6-C20 | 109.7 |
| C9-C6-C20 | 86.9 |
| C6-N7-N8 | 114.3 |
| C6-C9-C10 | 88.6 |

CO[C@@H]1CC[C@]2(NN)C[C@H](/C=N/c3cccc(C)c3)[C@H]2C1

| bond | length (Å) |
| --- | --- |
| C1-O2 | 1.408 |
| O2-C3 | 1.425 |
| C3-C4 | 1.539 |
| C4-C5 | 1.541 |
| C5-C6 | 1.515 |
| C6-N7 | 1.466 |
| N7-N8 | 1.427 |
| C6-C9 | 1.558 |
| C9-C10 | 1.568 |
| C10-C11 | 1.483 |
| C11=N12 | 1.273 |
| N12-C13 | 1.413 |
| C13:C14 | 1.394 |
| C14:C15 | 1.391 |
| C15:C16 | 1.389 |
| C16:C17 | 1.397 |
| C17-C18 | 1.503 |
| C17:C19 | 1.391 |
| C10-C20 | 1.550 |
| C20-C21 | 1.509 |
| C21-C3 | 1.537 |
| C20-C6 | 1.528 |
| C19:C13 | 1.395 |

| angle | value (degrees) |
| --- | --- |
| C1-O2-C3 | 113.8 |
| O2-C3-C4 | 111.7 |
| O2-C3-C21 | 105.7 |
| C4-C3-C21 | 113.6 |
| C3-C4-C5 | 115.1 |
| C4-C5-C6 | 106.6 |
| C5-C6-N7 | 108.9 |
| C5-C6-C9 | 127.4 |
| C5-C6-C20 | 109.3 |
| N7-C6-C9 | 111.3 |
| N7-C6-C20 | 110.8 |
| C9-C6-C20 | 86.5 |
| C6-N7-N8 | 113.8 |
| C6-C9-C10 | 87.6 |

C=C(CO/C=C\CCO)c1ccco1

| bond | length (Å) |
| --- | --- |
| C1=C2 | 1.339 |
| C2-C3 | 1.504 |
| C3-O4 | 1.423 |
| O4-C5 | 1.368 |
| C5=C6 | 1.331 |
| C6-C7 | 1.496 |
| C7-C8 | 1.517 |
| C8-O9 | 1.422 |
| C2-C10 | 1.451 |
| C10:C11 | 1.364 |
| C11:C12 | 1.429 |
| C12:C13 | 1.356 |
| C13:O14 | 1.359 |
| O14:C10 | 1.365 |

| angle | value (degrees) |
| --- | --- |
| C1-C2-C3 | 121.2 |
| C1-C2-C10 | 122.7 |
| C3-C2-C10 | 116.1 |
| C2-C3-O4 | 112.3 |
| C3-O4-C5 | 113.2 |
| O4-C5-C6 | 122.2 |
| C5-C6-C7 | 124.5 |
| C6-C7-C8 | 111.0 |
| C7-C8-O9 | 107.7 |
| C2-C10-C11 | 132.3 |
| C2-C10-O14 | 117.8 |
| C11-C10-O14 | 109.8 |
| C10-C11-C12 | 106.5 |
| C11-C12-C13 | 106.0 |

C=C(OC(F)(F)F)[C@@H]1[C@@H](NO)[C@@H]1C(N)=O

| bond | length (Å) |
| --- | --- |
| C1=C2 | 1.331 |
| C2-O3 | 1.389 |
| O3-C4 | 1.349 |
| C4-F5 | 1.317 |
| C4-F6 | 1.332 |
| C4-F7 | 1.333 |
| C2-C8 | 1.473 |
| C8-C9 | 1.505 |
| C9-N10 | 1.433 |
| N10-O11 | 1.439 |
| C9-C12 | 1.484 |
| C12-C13 | 1.505 |
| C13-N14 | 1.362 |
| C13=O15 | 1.213 |
| C12-C8 | 1.523 |

| angle | value (degrees) |
| --- | --- |
| C1-C2-O3 | 125.5 |
| C1-C2-C8 | 124.2 |
| O3-C2-C8 | 110.2 |
| C2-O3-C4 | 120.7 |
| O3-C4-F5 | 107.3 |
| O3-C4-F6 | 112.6 |
| O3-C4-F7 | 112.5 |
| F5-C4-F6 | 108.4 |
| F5-C4-F7 | 108.5 |
| F6-C4-F7 | 107.4 |
| C2-C8-C9 | 121.9 |
| C2-C8-C12 | 121.7 |
| C9-C8-C12 | 58.7 |
| C8-C9-N10 | 116.2 |

C=C(OC(F)(F)F)[C@@H]1[C@H](NO)[C@H]1C(N)=O

| bond | length (Å) |
| --- | --- |
| C1=C2 | 1.329 |
| C2-O3 | 1.397 |
| O3-C4 | 1.351 |
| C4-F5 | 1.329 |
| C4-F6 | 1.321 |
| C4-F7 | 1.329 |
| C2-C8 | 1.475 |
| C8-C9 | 1.497 |
| C9-N10 | 1.428 |
| N10-O11 | 1.442 |
| C9-C12 | 1.515 |
| C12-C13 | 1.487 |
| C13-N14 | 1.360 |
| C13=O15 | 1.218 |
| C12-C8 | 1.515 |

| angle | value (degrees) |
| --- | --- |
| C1-C2-O3 | 125.2 |
| C1-C2-C8 | 123.7 |
| O3-C2-C8 | 111.1 |
| C2-O3-C4 | 120.8 |
| O3-C4-F5 | 112.7 |
| O3-C4-F6 | 106.9 |
| O3-C4-F7 | 112.6 |
| F5-C4-F6 | 108.3 |
| F5-C4-F7 | 107.8 |
| F6-C4-F7 | 108.4 |
| C2-C8-C9 | 125.1 |
| C2-C8-C12 | 121.5 |
| C9-C8-C12 | 60.4 |
| C8-C9-N10 | 121.6 |

O=CCOC(=O)c1cccc(C=O)c1

| bond | length (Å) |
| --- | --- |
| O1=C2 | 1.201 |
| C2-C3 | 1.510 |
| C3-O4 | 1.414 |
| O4-C5 | 1.350 |
| C5=O6 | 1.204 |
| C5-C7 | 1.483 |
| C7:C8 | 1.392 |
| C8:C9 | 1.393 |
| C9:C10 | 1.386 |
| C10:C11 | 1.397 |
| C11-C12 | 1.479 |
| C12=O13 | 1.209 |
| C11:C14 | 1.388 |
| C14:C7 | 1.393 |

| angle | value (degrees) |
| --- | --- |
| O1-C2-C3 | 124.0 |
| C2-C3-O4 | 112.1 |
| C3-O4-C5 | 114.0 |
| O4-C5-O6 | 123.1 |
| O4-C5-C7 | 112.3 |
| O6-C5-C7 | 124.6 |
| C5-C7-C8 | 122.3 |
| C5-C7-C14 | 117.8 |
| C8-C7-C14 | 119.9 |
| C7-C8-C9 | 120.0 |
| C8-C9-C10 | 120.1 |
| C9-C10-C11 | 119.8 |
| C10-C11-C12 | 120.5 |
| C10-C11-C14 | 120.2 |